**Calculated reaction energies (gas phase, 298.15 K, from a machine-learned potential, ±1.8 kJ/mol)**

| reaction | type | reaction enthalpy (kJ/mol) | Gibbs energy of reaction (kJ/mol) |
| --- | --- | --- | --- |
| CC=CC[SiH3] + ClCl (chlorine) → CC=CC([SiH3])Cl + Cl (hydrogen chloride) | chlorination of a saturated carbon | -115 | -112 |
| CC=CC[SiH3] + C (methane) → CC=CC + C[SiH3] | exchange of groups with methane | 3 | 1 |
| CC=CC[SiH3] + Cl (hydrogen chloride) → CC(Cl)CC[SiH3] | addition of hydrogen chloride to the C=C bond | -62 | -17 |
| CC=CC[SiH3] + C (methane) → C=CC[SiH3] + CC (ethane) | exchange of groups with methane | 21 | 19 |